# Bond lengths and angles (calculated, isolated molecules, atoms numbered as in the SMILES, hydrogens last)

## CSCOCF

bond: length (Å)
C1-S2: 1.802
S2-C3: 1.798
C3-O4: 1.420
O4-C5: 1.375
C5-F6: 1.384

angle: value (degrees)
C1-S2-C3: 98.4
S2-C3-O4: 114.4
C3-O4-C5: 113.9
O4-C5-F6: 110.3

## CSCOCOc1ccccc1

bond: length (Å)
C1-S2: 1.807
S2-C3: 1.805
C3-O4: 1.416
O4-C5: 1.393
C5-O6: 1.408
O6-C7: 1.372
C7:C8: 1.391
C8:C9: 1.394
C9:C10: 1.387
C10:C11: 1.393
C11:C12: 1.386
C12:C7: 1.393

angle: value (degrees)
C1-S2-C3: 100.8
S2-C3-O4: 115.7
C3-O4-C5: 114.6
O4-C5-O6: 113.4
C5-O6-C7: 117.9
O6-C7-C8: 124.2
O6-C7-C12: 115.3
C8-C7-C12: 120.5
C7-C8-C9: 119.0
C8-C9-C10: 121.0
C9-C10-C11: 119.3
C10-C11-C12: 120.4
C11-C12-C7: 119.8

## CSCOCSC

bond: length (Å)
C1-S2: 1.802
S2-C3: 1.803
C3-O4: 1.410
O4-C5: 1.410
C5-S6: 1.803
S6-C7: 1.802

angle: value (degrees)
C1-S2-C3: 98.4
S2-C3-O4: 114.4
C3-O4-C5: 114.1
O4-C5-S6: 114.4
C5-S6-C7: 98.4

## C[Si](C)(C)COCB(O)O

bond: length (Å)
C1-Si2: 1.865
Si2-C3: 1.868
Si2-C4: 1.865
Si2-C5: 1.887
C5-O6: 1.422
O6-C7: 1.423
C7-B8: 1.580
B8-O9: 1.358
B8-O10: 1.359

angle: value (degrees)
C1-Si2-C3: 110.7
C1-Si2-C4: 110.4
C1-Si2-C5: 108.7
C3-Si2-C4: 110.6
C3-Si2-C5: 107.7
C4-Si2-C5: 108.7
Si2-C5-O6: 108.9
C5-O6-C7: 113.2
O6-C7-B8: 107.8
C7-B8-O9: 120.0
C7-B8-O10: 119.5
O9-B8-O10: 120.5

## C[Si](C)(C)COCCc1ccccc1

bond: length (Å)
C1-Si2: 1.869
Si2-C3: 1.865
Si2-C4: 1.864
Si2-C5: 1.887
C5-O6: 1.421
O6-C7: 1.409
C7-C8: 1.519
C8-C9: 1.504
C9:C10: 1.394
C10:C11: 1.390
C11:C12: 1.391
C12:C13: 1.390
C13:C14: 1.391
C14:C9: 1.394

angle: value (degrees)
C1-Si2-C3: 110.6
C1-Si2-C4: 110.7
C1-Si2-C5: 108.4
C3-Si2-C4: 110.5
C3-Si2-C5: 108.5
C4-Si2-C5: 108.0
Si2-C5-O6: 107.3
C5-O6-C7: 112.9
O6-C7-C8: 108.2
C7-C8-C9: 111.9
C8-C9-C10: 120.9
C8-C9-C14: 120.4
C10-C9-C14: 118.6
C9-C10-C11: 120.8

## C[Si](C)(C)COCOC(F)(F)F

bond: length (Å)
C1-Si2: 1.867
Si2-C3: 1.862
Si2-C4: 1.864
Si2-C5: 1.889
C5-O6: 1.437
O6-C7: 1.373
C7-O8: 1.439
O8-C9: 1.342
C9-F10: 1.336
C9-F11: 1.335
C9-F12: 1.324

angle: value (degrees)
C1-Si2-C3: 111.1
C1-Si2-C4: 110.9
C1-Si2-C5: 106.8
C3-Si2-C4: 110.8
C3-Si2-C5: 108.4
C4-Si2-C5: 108.7
Si2-C5-O6: 108.5
C5-O6-C7: 113.7
O6-C7-O8: 113.3
C7-O8-C9: 116.8
O8-C9-F10: 112.9
O8-C9-F11: 112.7
O8-C9-F12: 108.2
F10-C9-F11: 107.0